Enthalpies of isomers, calculated (isolated molecules, 298.15 K)

C7H15N2O2P (±0.9 kJ/mol)

{"isomer": "CN(C)CC(=O)O/N=C/P(C)C", "enthalpy_above_the_lowest_of_these_kj_per_mol": 0.0}
{"isomer": "CN(C)CC(=O)O/N=C\\P(C)C", "enthalpy_above_the_lowest_of_these_kj_per_mol": 0.9}

C11H17N5O3S3 (±1.3 kJ/mol)

{"isomer": "CS[C@]12C[C@H](S(N)(=O)=O)C[C@H]1[C@@H](C(=O)Nc1c[nH]nn1)CS2", "enthalpy_above_the_lowest_of_these_kj_per_mol": 0.0}
{"isomer": "CS[C@]12C[C@H](S(N)(=O)=O)C[C@H]1[C@H](C(=O)Nc1c[nH]nn1)CS2", "enthalpy_above_the_lowest_of_these_kj_per_mol": 0.6}
{"isomer": "CS[C@]12C[C@H](S(N)(=O)=O)C[C@@H]1[C@@H](C(=O)Nc1c[nH]nn1)CS2", "enthalpy_above_the_lowest_of_these_kj_per_mol": 41.9}
{"isomer": "CS[C@]12C[C@H](S(N)(=O)=O)C[C@@H]1[C@H](C(=O)Nc1c[nH]nn1)CS2", "enthalpy_above_the_lowest_of_these_kj_per_mol": 55.9}

C14H13N (±3 kJ/mol)

{"isomer": "C=Cc1ccc(-c2ccc(N)cc2)cc1", "enthalpy_above_the_lowest_of_these_kj_per_mol": 0.0}
{"isomer": "C=Cc1cccc(-c2ccc(N)cc2)c1", "enthalpy_above_the_lowest_of_these_kj_per_mol": 0.4}
{"isomer": "C=C(C)c1ccc(-c2ccncc2)cc1", "enthalpy_above_the_lowest_of_these_kj_per_mol": 21.1}
{"isomer": "c1cc(-c2ccncc2)cc(C2CC2)c1", "enthalpy_above_the_lowest_of_these_kj_per_mol": 60.6}
{"isomer": "c1ccc(-c2cncc(C3CC3)c2)cc1", "enthalpy_above_the_lowest_of_these_kj_per_mol": 61.8}
{"isomer": "C=Cc1ccc2ccc(C3CC3)nc2c1", "enthalpy_above_the_lowest_of_these_kj_per_mol": 73.2}
{"isomer": "C#Cc1ccc2ccc(C(C)C)nc2c1", "enthalpy_above_the_lowest_of_these_kj_per_mol": 99.3}
{"isomer": "C#Cc1ccc2ccc(C(C)C)cc2n1", "enthalpy_above_the_lowest_of_these_kj_per_mol": 112.4}

C13H26N2O2 (±3 kJ/mol)

{"isomer": "CC(C)(C)[C@H]1CNCCCC[C@H]1C(=O)NCO", "enthalpy_above_the_lowest_of_these_kj_per_mol": 0.0}
{"isomer": "C=C(N)[C@H]1CCCN[C@]1(O)C(C)(C)COCC", "enthalpy_above_the_lowest_of_these_kj_per_mol": 68.7}
{"isomer": "C[C@H]1CC[C@H](N(C)C)O[C@@H]1C(C)(C)[C@@H](N)C=O", "enthalpy_above_the_lowest_of_these_kj_per_mol": 75.8}
{"isomer": "CC(C)N1C[C@H]([C@@H](O)[C@H]2CC[C@@H]2CCO)CN1", "enthalpy_above_the_lowest_of_these_kj_per_mol": 199.2}